## Computed electron affinities of radicals (gas phase, 298.15 K, ±0.5 kcal/mol)

| radical | anion | electron affinity (kcal/mol) |
| --- | --- | --- |
| CSc1nc([S])co1 | CSc1nc([S-])co1 | 54.0 |